# Enthalpies of homolysis, computed (isolated molecules, 298.15 K, from a machine-learned potential, ±0.5 kcal/mol)

## CCCC(O)CS

bond: radicals formed | enthalpy of homolysis (kcal/mol)
O-H: CCCC([O])CS + [H] (hydrogen atom) | 107.4
C-H: [CH2]CCC(O)CS + [H] (hydrogen atom) | 101.0
C-H: CC[CH]C(O)CS + [H] (hydrogen atom) | 99.9
C-H: C[CH]CC(O)CS + [H] (hydrogen atom) | 98.4
C-O: CCC[CH]CS + [OH] (hydroxyl radical) | 96.0
C-H: CCCC(O)[CH]S + [H] (hydrogen atom) | 95.6
C-H: CCC[C](O)CS + [H] (hydrogen atom) | 93.1
C-C: [CH2]C (ethyl radical) + [CH2]C(O)CS | 89.3
C-C: [CH3] (methyl radical) + [CH2]CC(O)CS | 89.1
S-H: CCCC(O)C[S] + [H] (hydrogen atom) | 86.9
C-C: [CH2]CC + O[CH]CS | 85.6
C-C: CCC[CH]O + [CH2]S | 82.3
C-S: [CH2]C(O)CCC + [SH] (sulfanyl radical) | 76.9

## CN(C)CC(O)CBr

O-H: CN(C)CC([O])CBr + [H] (hydrogen atom) | 106.5
C-H: CN(C)CC(O)[CH]Br + [H] (hydrogen atom) | 99.9
C-O: CN(C)C[CH]CBr + [OH] (hydroxyl radical) | 93.9
C-H: [CH2]N(C)CC(O)CBr + [H] (hydrogen atom) | 93.8
C-H: CN(C)[CH]C(O)CBr + [H] (hydrogen atom) | 93.6
C-H: CN(C)C[C](O)CBr + [H] (hydrogen atom) | 87.1
C-C: CN(C)C[CH]O + [CH2]Br | 85.6
C-N: C[N]C + [CH2]C(O)CBr | 81.3
C-N: [CH3] (methyl radical) + C[N]CC(O)CBr | 77.9
C-C: [CH2]N(C)C + O[CH]CBr | 76.6
C-Br: [CH2]C(O)CN(C)C + [Br] (bromine atom) | 71.9

## CN(C)CC(O)CC#N

C-C: [CH2]C(O)CN(C)C + [C]#N | 122.3
O-H: CN(C)CC([O])CC#N + [H] (hydrogen atom) | 105.0
C-O: CN(C)C[CH]CC#N + [OH] (hydroxyl radical) | 98.4
C-H: CN(C)CC(O)[CH]C#N + [H] (hydrogen atom) | 94.3
C-H: [CH2]N(C)CC(O)CC#N + [H] (hydrogen atom) | 93.9
C-H: CN(C)[CH]C(O)CC#N + [H] (hydrogen atom) | 93.4
C-H: CN(C)C[C](O)CC#N + [H] (hydrogen atom) | 93.4
C-N: C[N]C + [CH2]C(O)CC#N | 82.9
C-C: [CH2]N(C)C + N#CC[CH]O | 82.3
C-C: CN(C)C[CH]O + [CH2]C#N | 79.6
C-N: [CH3] (methyl radical) + C[N]CC(O)CC#N | 78.3

## CN(C)CC(O)CCN

O-H: CN(C)CC([O])CCN + [H] (hydrogen atom) | 107.3
C-H: CN(C)CC(O)[CH]CN + [H] (hydrogen atom) | 100.4
N-H: CN(C)CC(O)CC[NH] + [H] (hydrogen atom) | 99.6
C-O: CN(C)C[CH]CCN + [OH] (hydroxyl radical) | 97.7
C-H: [CH2]N(C)CC(O)CCN + [H] (hydrogen atom) | 96.5
C-H: CN(C)[CH]C(O)CCN + [H] (hydrogen atom) | 93.0
C-H: CN(C)C[C](O)CCN + [H] (hydrogen atom) | 92.2
C-H: CN(C)CC(O)C[CH]N + [H] (hydrogen atom) | 90.6
C-C: CN(C)C[CH]O + [CH2]CN | 86.0
C-N: [CH2]CC(O)CN(C)C + [NH2] (amino radical) | 85.8
C-C: [CH2]C(O)CN(C)C + [CH2]N | 83.5
C-N: C[N]C + [CH2]C(O)CCN | 80.0
C-N: [CH3] (methyl radical) + C[N]CC(O)CCN | 77.1
C-C: [CH2]N(C)C + NCC[CH]O | 76.4

## COC(=O)CC(O)CF

C-F: [CH2]C(O)CC(=O)OC + [F] (fluorine atom) | 113.3
O-H: COC(=O)CC([O])CF + [H] (hydrogen atom) | 109.4
C-O: C[O] (methoxy radical) + O=[C]CC(O)CF | 102.0
C-H: COC(=O)CC(O)[CH]F + [H] (hydrogen atom) | 101.6
C-H: [CH2]OC(=O)CC(O)CF + [H] (hydrogen atom) | 99.9
C-O: COC(=O)C[CH]CF + [OH] (hydroxyl radical) | 98.0
C-H: COC(=O)[CH]C(O)CF + [H] (hydrogen atom) | 97.0
C-C: CO[C]=O + [CH2]C(O)CF | 95.7
C-H: COC(=O)C[C](O)CF + [H] (hydrogen atom) | 94.6
C-O: [CH3] (methyl radical) + [O]C(=O)CC(O)CF | 90.0
C-C: COC(=O)C[CH]O + [CH2]F | 88.3
C-C: [CH2]C(=O)OC + O[CH]CF | 84.6

## COCC(O)CBr

O-H: COCC([O])CBr + [H] (hydrogen atom) | 108.6
C-H: COCC(O)[CH]Br + [H] (hydrogen atom) | 100.4
C-H: [CH2]OCC(O)CBr + [H] (hydrogen atom) | 97.1
C-H: CO[CH]C(O)CBr + [H] (hydrogen atom) | 96.9
C-O: COC[CH]CBr + [OH] (hydroxyl radical) | 94.2
C-H: COC[C](O)CBr + [H] (hydrogen atom) | 89.8
C-C: COC[CH]O + [CH2]Br | 87.0
C-O: C[O] (methoxy radical) + [CH2]C(O)CBr | 86.8
C-O: [CH3] (methyl radical) + [O]CC(O)CBr | 84.7
C-C: [CH2]OC + O[CH]CBr | 81.0
C-Br: [CH2]C(O)COC + [Br] (bromine atom) | 71.8

## COCC(O)CC(C)C

O-H: COCC([O])CC(C)C + [H] (hydrogen atom) | 107.8
C-H: [CH2]C(C)CC(O)COC + [H] (hydrogen atom) | 102.7
C-H: COCC(O)[CH]C(C)C + [H] (hydrogen atom) | 100.3
C-O: COC[CH]CC(C)C + [OH] (hydroxyl radical) | 97.7
C-H: [CH2]OCC(O)CC(C)C + [H] (hydrogen atom) | 97.6
C-H: COCC(O)C[C](C)C + [H] (hydrogen atom) | 97.2
C-H: CO[CH]C(O)CC(C)C + [H] (hydrogen atom) | 96.4
C-H: COC[C](O)CC(C)C + [H] (hydrogen atom) | 94.4
C-C: [CH2]C(O)COC + C[CH]C (isopropyl radical) | 88.5
C-C: C[CH]CC(O)COC + [CH3] (methyl radical) | 88.4
C-O: C[O] (methoxy radical) + [CH2]C(O)CC(C)C | 88.0
C-C: COC[CH]O + [CH2]C(C)C | 86.8
C-C: [CH2]OC + CC(C)C[CH]O | 85.2
C-O: [CH3] (methyl radical) + CC(C)CC(O)C[O] | 84.1

## COCC(O)CCO

O-H: COCC([O])CCO + [H] (hydrogen atom) | 107.6
O-H: COCC(O)CC[O] + [H] (hydrogen atom) | 104.9
C-H: COCC(O)[CH]CO + [H] (hydrogen atom) | 100.7
C-H: [CH2]OCC(O)CCO + [H] (hydrogen atom) | 95.9
C-H: COCC(O)C[CH]O + [H] (hydrogen atom) | 95.9
C-H: CO[CH]C(O)CCO + [H] (hydrogen atom) | 95.7
C-O: COC[CH]CCO + [OH] (hydroxyl radical) | 95.3
C-O: [CH2]CC(O)COC + [OH] (hydroxyl radical) | 94.7
C-H: COC[C](O)CCO + [H] (hydrogen atom) | 93.6
C-C: [CH2]C(O)COC + [CH2]O | 88.1
C-C: COC[CH]O + [CH2]CO | 87.7
C-O: C[O] (methoxy radical) + [CH2]C(O)CCO | 87.3
C-O: [CH3] (methyl radical) + [O]CC(O)CCO | 83.2
C-C: [CH2]OC + O[CH]CCO | 82.9